## Tautomeric equilibria (calculated, gas phase, 298.15 K, ±0.5 kcal/mol)

tautomer A: tautomer B | ΔH (A to B) (kcal/mol) | ΔG (A to B) (kcal/mol)
- CC(=O)CC#CCCc1ccccc1: C=C(O)CC#CCCc1ccccc1 | 11.7 | 12.1
- CC(=O)CC#CCCc1ccccc1: CC(O)=CC#CCCc1ccccc1 | 2.3 | 2.7
- CC(=O)CC#CCF: C=C(O)CC#CCF | 11.1 | 11.6
- CC(=O)CC#CCF: CC(O)=CC#CCF | 2.1 | 2.8
- CC(=O)CC#CCN: CC(O)=CC#CCN | 2.4 | 3.0
- CC(=O)CC#CCN: C=C(O)CC#CCN | 11.1 | 11.7
- CC(=O)CC#CCOC(C)=O: C=C(O)CC#CCOC(=C)O | 39.3 | 40.1
- CC(=O)CC#CCOC(C)=O: C=C(O)OCC#CCC(C)=O | 26.6 | 27.0
- CC(=O)CC#CCOC(C)=O: C=C(O)CC#CCOC(C)=O | 11.4 | 12.2
- CC(=O)CC#CCOC(C)=O: C=C(O)OCC#CC=C(C)O | 29.3 | 30.1